Conformers of CC(C)[C@@]1(F)CC[C@H]2OCCCCC[C@@H]2O1 (computed, gas phase, atoms numbered as in the SMILES, hydrogens last, ±0.1 kcal/mol)

conformer	shape	relative energy (kcal/mol)
1	C1-C2-C4-F5 61°	0.00
2	C1-C2-C4-F5 -180°	0.15
3	C1-C2-C4-F5 -65°	1.35
4	C1-C2-C4-F5 -64°	2.66
5	C1-C2-C4-F5 70°; C2 on C4 axial; F5 on C4 equatorial; O9 on C8 equatorial; C14 on C15 equatorial	3.20